**Calculated vibrations (isolated molecules, harmonic)**

**C#CCCc1cccc([S@](C)=O)c1, C11H12OS**

Harmonic vibrations (cm^-1): 26, 41, 58, 112, 129, 157, 186, 232, 267, 279, 309, 334, 356, 385, 449, 478, 512, 534, 616, 640, 652, 683, 698, 713, 808, 827, 837, 899, 938, 953, 964, 975, 1002, 1004, 1014, 1045, 1101, 1106, 1125, 1179, 1188, 1238, 1248, 1318, 1329, 1341, 1355, 1376, 1451, 1460, 1469, 1481, 1496, 1514, 1624, 1649, 2174, 3041, 3047, 3053, 3091, 3106, 3150, 3156, 3167, 3170, 3193, 3206, 3461
Zero-point energy: 521 kJ/mol
Entropy at 298.15 K (vibrations below 60 cm^-1 counted as 60): 479.2 J/(mol K)
Rotational constants (GHz): 1.101, 0.485, 0.368

**O=[N+]([O-])c1cc(NO)nnc1C(F)(F)F, C5H3F3N4O3**

Harmonic vibrations (cm^-1): 43, 59, 71, 129, 137, 156, 162, 226, 259, 285, 336, 377, 385, 430, 450, 492, 522, 582, 602, 636, 669, 694, 742, 779, 793, 802, 858, 915, 982, 1066, 1079, 1141, 1198, 1203, 1221, 1274, 1320, 1381, 1408, 1424, 1451, 1503, 1596, 1617, 1647, 3246, 3538, 3811
Zero-point energy: 273 kJ/mol
Entropy at 298.15 K (vibrations below 60 cm^-1 counted as 60): 473.7 J/(mol K)
Rotational constants (GHz): 0.983, 0.448, 0.336

**O=C(N[C@H]1CC[C@H]2OCS[C@H]21)[C@H]1CCCCS1, C12H19NO2S2**

Harmonic vibrations (cm^-1): 14, 34, 39, 52, 77, 106, 166, 184, 205, 219, 232, 235, 298, 341, 369, 384, 424, 449, 461, 487, 520, 563, 592, 598, 672, 691, 708, 730, 733, 770, 790, 815, 832, 860, 890, 902, 922, 940, 954, 979, 980, 988, 1003, 1042, 1047, 1071, 1081, 1096, 1104, 1138, 1147, 1165, 1174, 1197, 1219, 1232, 1241, 1243, 1255, 1266, 1286, 1298, 1302, 1312, 1320, 1325, 1339, 1343, 1354, 1376, 1384, 1386, 1395, 1398, 1471, 1481, 1487, 1488, 1499, 1501, 1518, 1552, 1733, 3022, 3030, 3032, 3033, 3040, 3048, 3058, 3068, 3071, 3077, 3082, 3088, 3104, 3108, 3113, 3117, 3124, 3143, 3562
Zero-point energy: 804 kJ/mol
Entropy at 298.15 K (vibrations below 60 cm^-1 counted as 60): 538.9 J/(mol K)
Rotational constants (GHz): 0.821, 0.197, 0.180

**O=C(N[C@H]1CC[C@H]2OCS[C@@H]21)[C@H]1CCCCS1, C12H19NO2S2**

Harmonic vibrations (cm^-1): 18, 31, 51, 65, 82, 111, 134, 162, 180, 209, 220, 262, 288, 306, 359, 378, 396, 431, 468, 471, 485, 492, 520, 584, 597, 613, 694, 713, 740, 764, 796, 835, 855, 865, 901, 918, 929, 938, 956, 977, 985, 1017, 1043, 1050, 1076, 1085, 1101, 1104, 1119, 1142, 1157, 1175, 1180, 1198, 1216, 1221, 1234, 1249, 1260, 1274, 1280, 1291, 1301, 1319, 1322, 1326, 1337, 1340, 1372, 1379, 1392, 1394, 1414, 1425, 1469, 1480, 1487, 1492, 1499, 1514, 1518, 1543, 1741, 2973, 3015, 3017, 3032, 3034, 3039, 3047, 3053, 3054, 3070, 3078, 3084, 3086, 3103, 3108, 3125, 3145, 3147, 3598
Zero-point energy: 802 kJ/mol
Entropy at 298.15 K (vibrations below 60 cm^-1 counted as 60): 546.0 J/(mol K)
Rotational constants (GHz): 0.915, 0.173, 0.151

**O=C(N[C@H]1CC[C@H]2OCS[C@@H]21)[C@@H]1CCCCS1, C12H19NO2S2**

Harmonic vibrations (cm^-1): 13, 31, 54, 60, 84, 112, 119, 165, 192, 219, 240, 282, 298, 340, 363, 389, 428, 437, 467, 474, 488, 496, 522, 578, 598, 630, 685, 714, 730, 769, 794, 824, 841, 865, 906, 920, 931, 948, 956, 963, 979, 995, 1043, 1050, 1072, 1080, 1100, 1115, 1120, 1144, 1156, 1174, 1174, 1192, 1214, 1227, 1244, 1253, 1262, 1267, 1277, 1293, 1302, 1308, 1317, 1327, 1335, 1342, 1372, 1378, 1390, 1396, 1414, 1426, 1470, 1475, 1488, 1493, 1502, 1514, 1519, 1548, 1721, 2972, 3027, 3030, 3032, 3033, 3048, 3048, 3057, 3068, 3072, 3076, 3078, 3087, 3105, 3111, 3123, 3140, 3147, 3582
Zero-point energy: 803 kJ/mol
Entropy at 298.15 K (vibrations below 60 cm^-1 counted as 60): 542.9 J/(mol K)
Rotational constants (GHz): 0.830, 0.190, 0.180